Bond dissociation enthalpies, computed (gas phase, 298.15 K, some bonds left out, machine-learned potential, ±2 kJ/mol):

**COC1CC([N+](=O)[O-])CO1**

| bond | radicals formed | bond dissociation enthalpy (kJ/mol) |
| --- | --- | --- |
| C-H | COC1[CH]C([N+](=O)[O-])CO1 + [H] | 424 |
| C-H | CO[C]1CC([N+](=O)[O-])CO1 + [H] | 414 |
| C-H | [CH2]OC1CC([N+](=O)[O-])CO1 + [H] | 411 |
| C-H | COC1C[C]([N+](=O)[O-])CO1 + [H] | 396 |
| C-H | COC1CC([N+](=O)[O-])[CH]O1 + [H] | 393 |
| C-O | C[O] + O=[N+]([O-])C1C[CH]OC1 | 380 |
| C-O | [CH3] + [O]C1CC([N+](=O)[O-])CO1 | 357 |
| C-N | COC1C[CH]CO1 + O=[N+][O-] | 251 |

**C#CCC=C=CC(F)F**

| bond | radicals formed | bond dissociation enthalpy (kJ/mol) |
| --- | --- | --- |
| C-H | [C]#CCC=C=CC(F)F + [H] | 559 |
| C-C | [C]#C + [CH2]C=C=CC(F)F | 465 |
| C-F | C#CCC=C=C[CH]F + [F] | 454 |
| C-H | C#CCC=C=C[C](F)F + [H] | 396 |
| C-H | C#CCC=C=[C]C(F)F + [H] | 394 |
| C-H | C#CC[C]=C=CC(F)F + [H] | 379 |
| C-C | [CH]=C=CCC#C + F[CH]F | 349 |
| C-H | C#C[CH]C=C=CC(F)F + [H] | 334 |
| C-C | C#C[CH2] + [CH]=C=CC(F)F | 286 |

**COC(=O)c1ccc2ccc(F)nc2c1**

| bond | radicals formed | bond dissociation enthalpy (kJ/mol) |
| --- | --- | --- |
| C-F | COC(=O)c1ccc2cc[c]nc2c1 + [F] | 527 |
| C-H | COC(=O)c1[c]c2nc(F)ccc2cc1 + [H] | 486 |
| C-H | COC(=O)c1ccc2c[c]c(F)nc2c1 + [H] | 481 |
| C-H | COC(=O)c1[c]cc2ccc(F)nc2c1 + [H] | 480 |
| C-H | COC(=O)c1ccc2[c]cc(F)nc2c1 + [H] | 475 |
| C-H | COC(=O)c1c[c]c2ccc(F)nc2c1 + [H] | 474 |
| C-C | CO[C]=O + Fc1ccc2cc[c]cc2n1 | 450 |
| C-O | C[O] + O=[C]c1ccc2ccc(F)nc2c1 | 422 |
| C-H | [CH2]OC(=O)c1ccc2ccc(F)nc2c1 + [H] | 416 |
| C-O | [CH3] + [O]C(=O)c1ccc2ccc(F)nc2c1 | 370 |

**CC(C)N1CCC(C(N)=O)C1**

| bond | radicals formed | bond dissociation enthalpy (kJ/mol) |
| --- | --- | --- |
| N-H | CC(C)N1CCC(C([NH])=O)C1 + [H] | 477 |
| C-H | [CH2]C(C)N1CCC(C(N)=O)C1 + [H] | 427 |
| C-N | CC(C)N1CCC([C]=O)C1 + [NH2] | 421 |
| C-H | CC(C)N1C[CH]C(C(N)=O)C1 + [H] | 407 |
| C-H | CC(C)N1[CH]CC(C(N)=O)C1 + [H] | 393 |
| C-H | CC(C)N1[CH]C(C(N)=O)CC1 + [H] | 389 |
| C-H | C[C](C)N1CCC(C(N)=O)C1 + [H] | 388 |
| C-H | CC(C)N1CC[C](C(N)=O)C1 + [H] | 387 |
| C-C | CC(C)N1C[CH]CC1 + N[C]=O | 364 |
| C-C | [CH3] + C[CH]N1CCC(C(N)=O)C1 | 349 |
| C-N | C[CH]C + NC(=O)C1CC[N]C1 | 332 |

**CC(=O)NCC(=O)N(C)CC(=O)O**

| bond | radicals formed | bond dissociation enthalpy (kJ/mol) |
| --- | --- | --- |
| O-H | CC(=O)NCC(=O)N(C)CC([O])=O + [H] | 465 |
| C-O | CC(=O)NCC(=O)N(C)C[C]=O + [OH] | 458 |
| N-H | CC(=O)[N]CC(=O)N(C)CC(=O)O + [H] | 458 |
| C-H | [CH2]C(=O)NCC(=O)N(C)CC(=O)O + [H] | 412 |
| C-N | C[C]=O + CN(CC(=O)O)C(=O)C[NH] | 409 |
| C-N | CC([NH])=O + [CH2]C(=O)N(C)CC(=O)O | 395 |
| C-N | CC(=O)NC[C]=O + C[N]CC(=O)O | 394 |
| C-N | CC(=O)NCC(=O)[N]CC(=O)O + [CH3] | 384 |
| C-C | [CH3] + CN(CC(=O)O)C(=O)CN[C]=O | 373 |
| C-H | CC(=O)NCC(=O)N(C)[CH]C(=O)O + [H] | 369 |
| C-N | C[N]C(=O)CNC(C)=O + [CH2]C(=O)O | 363 |
| C-H | CC(=O)N[CH]C(=O)N(C)CC(=O)O + [H] | 355 |
| C-C | [CH2]N(C)C(=O)CNC(C)=O + O=[C]O | 354 |
| C-C | [CH2]NC(C)=O + CN([C]=O)CC(=O)O | 346 |

**COc1cccc(Cl)c1**

| bond | radicals formed | bond dissociation enthalpy (kJ/mol) |
| --- | --- | --- |
| C-H | COc1cc[c]c(Cl)c1 + [H] | 483 |
| C-H | COc1[c]c(Cl)ccc1 + [H] | 479 |
| C-H | COc1[c]ccc(Cl)c1 + [H] | 475 |
| C-H | COc1c[c]cc(Cl)c1 + [H] | 472 |
| C-O | C[O] + Clc1c[c]ccc1 | 427 |
| C-H | [CH2]Oc1cccc(Cl)c1 + [H] | 410 |
| C-Cl | COc1c[c]ccc1 + [Cl] | 405 |
| C-O | [CH3] + [O]c1cccc(Cl)c1 | 277 |

**NC1CCCC(O)N1**

| bond | radicals formed | bond dissociation enthalpy (kJ/mol) |
| --- | --- | --- |
| O-H | NC1CCCC([O])N1 + [H] | 443 |
| N-H | [NH]C1CCCC(O)N1 + [H] | 426 |
| C-H | NC1CC[CH]C(O)N1 + [H] | 423 |
| C-H | NC1[CH]CCC(O)N1 + [H] | 422 |
| C-H | NC1C[CH]CC(O)N1 + [H] | 413 |
| N-H | NC1CCCC(O)[N]1 + [H] | 398 |
| C-O | NC1CCC[CH]N1 + [OH] | 390 |
| C-H | NC1CCC[C](O)N1 + [H] | 388 |
| C-H | N[C]1CCCC(O)N1 + [H] | 379 |
| C-N | [NH2] + OC1CCC[CH]N1 | 347 |

**C=Cc1cc2cccc(C=C)c2[nH]1**

| bond | radicals formed | bond dissociation enthalpy (kJ/mol) |
| --- | --- | --- |
| C-C | [CH]=C + C=Cc1cccc2c[c][nH]c12 | 523 |
| C-H | C=Cc1[c]c2cccc(C=C)c2[nH]1 + [H] | 502 |
| C-C | C=Cc1cc2ccc[c]c2[nH]1 + [CH]=C | 490 |
| C-H | C=Cc1cc2[c]ccc(C=C)c2[nH]1 + [H] | 474 |
| C-H | C=Cc1cc2cc[c]c(C=C)c2[nH]1 + [H] | 473 |
| C-H | C=Cc1cc2c[c]cc(C=C)c2[nH]1 + [H] | 473 |
| C-H | [CH]=Cc1cccc2cc(C=C)[nH]c12 + [H] | 467 |
| C-H | [CH]=Cc1cc2cccc(C=C)c2[nH]1 + [H] | 464 |
| C-H | C=[C]c1cc2cccc(C=C)c2[nH]1 + [H] | 434 |
| C-H | C=[C]c1cccc2cc(C=C)[nH]c12 + [H] | 424 |
| N-H | C=CC1=Cc2cccc(C=C)c2[N]1 + [H] | 380 |